**Computed geometry (gas phase, Å, at the energy minimum)**

**CC(C)[C@H](Oc1cccc(OCBr)c1)c1cccc(C(N)=O)c1, C18H20BrNO3**

Rotational constants (GHz): 0.255, 0.150, 0.123

43
CC(C)[C@H](Oc1cccc(OCBr)c1)c1cccc(C(N)=O)c1
C -1.4086 0.5955 0.8834
H 5.9143 1.1671 0.3132
H 0.0537 0.5532 -1.3736
H -4.1261 1.0241 1.2090
C 2.1870 0.4784 0.9978
C 4.8389 1.0558 0.3162
H 3.8348 -2.2997 2.0188
C 1.7077 -1.9780 2.1943
O -0.0632 -1.6197 -4.6324
C -0.6305 -0.2842 -1.3350
N 1.3926 -0.4291 -3.3736
H 2.0564 -0.4771 -4.1264
H -1.7985 2.3033 -0.3069
H 1.7587 -0.2841 -2.4495
H -0.3652 -1.4172 2.2171
H -3.1149 -3.2309 -1.1807
H -3.8134 0.8701 -0.5231
C -2.2232 1.8572 0.5973
H -2.6620 3.7529 1.5330
O 4.5408 -0.1368 0.9220
H -4.2502 2.4346 0.1634
C 3.2292 -0.3987 1.2471
H -2.9946 -1.6161 0.6851
H -1.7853 0.1464 1.8103
C -1.4685 -0.4206 -0.2305
C -3.6865 1.5197 0.3405
H -1.0629 3.1167 1.9354
Br 4.3268 1.1028 -1.5937
H 4.3359 1.9080 0.7635
C -2.0990 2.8458 1.7503
C 0.6369 -1.1177 1.9548
H -1.6172 -2.9560 -3.1555
C 3.0021 -1.6354 1.8456
C -0.6756 -1.2074 -2.3752
H 1.5194 -2.9368 2.6559
C -2.3525 -1.4930 -0.1784
H 2.3210 1.4272 0.5020
C -2.4197 -2.4047 -1.2286
C 0.8886 0.1106 1.3586
C 0.2315 -1.1189 -3.5629
C -1.5866 -2.2615 -2.3287
H -2.5086 2.4109 2.6648
O -0.0636 1.0431 1.0752

**C=CCCO[SiH2]Br, C4H9BrOSi**

Rotational constants (GHz): 5.186, 0.464, 0.437

16
C=CCCO[SiH2]Br
O -0.2096 1.1007 -0.6772
H -1.8944 -0.0646 -0.4196
H 1.6266 0.2787 1.1111
H 2.6837 -1.7643 1.8915
H 0.0235 0.8167 -3.2078
Br -2.4704 2.2962 -2.5493
C -0.4517 -0.4465 1.1345
Si -0.3614 1.7612 -2.1484
C 1.0232 -0.5915 1.3397
H -0.4442 -0.9315 -0.9652
C 1.6125 -1.7080 1.7646
H 1.0369 -2.5934 2.0014
H -0.9622 -1.3649 1.4298
C -0.8109 -0.1397 -0.3068
H 0.4372 2.9868 -2.1535
H -0.8386 0.3641 1.7555